**Isomers of C7H13BFNO4S, calculated (gas phase, 298.15 K, ±0.011 eV)**

| isomer | ΔH relative to the lowest isomer listed (eV) |
| --- | --- |
| CC1(C)CCS[C@H]([N+](=O)[O-])[C@]1(F)B(O)O | 0.054 |
| CC1(C)CCS[C@H]([N+](=O)[O-])[C@@]1(F)B(O)O | 0.000 |